# Calculated geometry (isolated molecules, Å, at the energy minimum)

18
C5H9NO2Si
O -1.056 -0.640 2.166
H -1.867 1.736 2.748
N -2.043 -2.656 -0.832
H 0.234 -0.525 -2.298
C -1.059 0.298 1.419
H -0.861 2.419 1.439
H 1.661 1.813 -1.184
H 3.244 0.284 -2.148
C -1.599 1.664 1.700
H 1.301 -1.787 -1.710
C -1.175 -1.949 -0.542
H 0.505 -1.478 0.598
H -2.479 1.830 1.081
H 2.766 0.195 0.213
C 0.842 -0.833 -1.446
C -0.050 -1.048 -0.235
Si 2.192 0.441 -1.126
O -0.556 0.234 0.155
SMILES: CC(=O)O[C@@H](C#N)C[SiH3]

27
C9H9F2N3O4
O -1.518 1.932 0.008
C 0.178 -1.189 0.233
C -0.301 0.854 1.705
H 1.593 -3.408 -2.033
C -1.641 1.451 1.237
H 2.819 -1.518 -1.890
H -2.451 2.879 -1.506
C 1.055 -1.777 -0.702
C 2.370 0.228 -0.697
H -1.107 -2.721 0.179
F 0.417 1.892 2.185
H -2.297 -1.100 1.745
H 4.231 0.527 -1.460
N 3.402 1.016 -1.172
O -2.616 1.514 1.930
C -2.706 2.552 -0.505
C 2.155 -1.069 -1.162
H 3.589 1.811 -0.583
C 0.847 -3.121 -1.273
F -0.545 0.034 2.755
O -0.052 -3.882 -0.983
H -2.986 3.395 0.120
H -3.517 1.829 -0.526
N 1.553 0.786 0.190
C 0.506 0.110 0.651
N -0.901 -1.909 0.748
O -2.078 -1.115 0.807
SMILES: COC(=O)C(F)(F)c1nc(N)cc(C=O)c1NO

28
C11H10N4O2S
C 1.054 1.625 0.123
C 2.056 2.589 -0.120
H -0.705 -0.103 0.381
H -0.869 -2.957 2.232
H 2.759 1.786 -3.320
C 1.287 0.782 -2.125
H -3.703 -2.890 1.092
O -2.382 -1.405 0.522
N 2.397 3.444 0.872
C -1.661 -3.366 1.609
N 0.438 1.541 1.324
C -1.889 -2.037 -0.626
H -1.994 -4.320 2.011
H -2.681 -2.284 -1.333
N 0.776 2.369 2.271
C 2.292 1.756 -2.346
S -1.076 -3.609 -0.089
C 0.662 0.707 -0.902
H 3.448 3.391 -1.553
C -2.808 -2.383 1.460
O -0.571 -1.398 -2.494
C 1.741 3.286 1.997
H 1.006 0.099 -2.908
H -3.036 -1.855 2.382
C -0.867 -1.170 -1.338
N -0.334 -0.194 -0.556
H 1.977 3.948 2.819
C 2.684 2.648 -1.383
SMILES: O=C(Nc1cccc2ncnnc12)[C@@H]1OCCS1

45
C14H23N3O3S2
N -1.238 -0.465 2.424
O -2.220 2.982 -3.700
H 0.497 -2.493 -1.359
H 1.267 2.552 1.818
H -0.797 -1.353 -2.891
C -1.447 -1.130 1.325
C -2.114 -3.441 4.347
C -1.166 1.373 -2.634
S -1.918 -2.777 1.596
O 1.264 -1.398 -2.915
H 0.021 -0.400 -4.145
H 0.844 2.971 -1.678
H 2.282 -0.116 -0.728
C 0.433 1.679 0.062
H 2.266 -2.406 -1.485
H 1.603 3.459 -0.171
O 2.965 -1.677 0.891
H -0.638 3.410 0.727
C 1.346 -1.833 -1.579
H 3.121 -2.162 1.703
S -1.432 -0.528 -0.313
H -1.860 -3.005 5.309
H 0.555 0.983 2.135
C 1.336 2.598 -0.783
N -1.420 -1.226 3.547
H -1.481 2.567 -0.564
H -1.481 1.900 1.075
H -1.549 -4.360 4.207
N -0.990 2.398 -3.369
H 0.999 -2.336 0.804
H 1.240 -0.805 1.638
C 1.143 1.545 1.416
H 2.139 1.112 1.321
H -1.957 3.739 -4.228
H 0.913 1.121 -2.542
C -0.880 2.422 0.332
C 1.569 -1.401 0.796
C -1.798 -2.445 3.285
H -3.174 -3.689 4.338
C 0.058 -0.700 -3.100
C 1.375 -0.701 -0.551
C 0.030 0.565 -2.236
H 2.267 2.105 -1.070
C 0.196 0.298 -0.694
H -2.172 1.064 -2.361
SMILES: Cc1nnc(S[C@@]2(C(C)(C)C)[C@@H](CO)COC[C@H]2/C=N/O)s1

45
C14H23N3O3S2
C 1.885 -1.042 -0.730
H 1.618 2.245 1.664
C 2.927 -2.317 -2.454
H -1.860 0.818 2.129
H -1.935 -1.670 2.048
C -1.187 0.351 -1.776
H -2.968 1.145 0.186
H -0.516 0.902 4.161
C -1.363 -0.241 -0.370
C 3.595 -3.300 -3.351
C -0.066 1.006 3.175
H -1.494 1.395 -1.818
H -3.461 -0.218 -0.805
N 0.462 3.406 -1.388
H -3.156 -0.458 0.907
C -1.217 -1.764 -0.516
H -0.170 0.270 -2.147
H -1.082 -2.291 0.425
N 2.068 -0.361 -1.823
H -1.835 -0.206 -2.454
O -0.189 -1.915 3.136
H 0.411 -2.001 2.389
O -0.033 2.385 2.885
N 2.650 -1.098 -2.818
H 4.520 -3.665 -2.909
H -1.859 -0.935 3.633
H 0.575 3.666 1.454
H -0.605 4.931 -1.445
C -2.817 0.078 0.023
C -1.285 -1.118 2.725
H 2.949 -4.155 -3.542
H -2.117 -2.155 -0.993
S 1.301 -0.466 0.817
C -0.922 0.257 2.156
C 0.615 2.312 -0.748
H 3.819 -2.805 -4.292
H -0.379 -2.017 -1.161
C -0.157 1.907 0.472
C 0.579 2.595 1.636
C -0.371 0.383 0.692
H -1.151 2.356 0.420
H 0.951 0.604 3.230
H 1.421 1.695 -1.124
S 2.448 -2.677 -0.835
O -0.603 4.168 -0.863
SMILES: Cc1nnc(S[C@@]2(C(C)(C)C)[C@@H](CO)COC[C@H]2/C=N\O)s1

15
C3H6N2O4
O -1.113 0.142 3.227
N -0.866 -0.329 2.130
O 0.393 -1.154 -2.318
H -0.229 0.472 -3.803
C 0.082 0.536 -0.640
H 0.571 1.510 -0.630
O -0.232 0.909 -2.942
C 0.579 -0.142 1.621
O -1.645 -0.943 1.422
C 0.119 -0.019 -2.038
H 0.589 -1.338 -0.019
H 1.153 -0.835 2.229
H 0.819 0.879 1.904
N 0.755 -0.380 0.254
H -0.976 0.690 -0.397
SMILES: O=C(O)CNC[N+](=O)[O-]